**Geometry and vibrations, calculated (isolated molecules, Å, at the energy minimum)**

CC(=O)C[C@@H]1CC[C@@H]1P(C)C, C9H17OP

28
CC(=O)C[C@@H]1CC[C@@H]1P(C)C
C -0.572 1.278 3.312
C -0.308 1.468 1.839
O 0.637 2.113 1.438
C -1.287 0.811 0.891
C -0.912 0.957 -0.565
C -1.852 0.372 -1.636
C -0.605 0.040 -2.482
C 0.251 0.130 -1.187
P 0.512 -1.551 -0.477
C 1.785 -2.125 -1.671
C 1.635 -1.173 0.930
H -1.570 1.638 3.561
H 0.172 1.812 3.895
H -0.544 0.216 3.559
H -2.269 1.260 1.074
H -1.393 -0.243 1.169
H -0.718 2.009 -0.779
H -2.330 -0.540 -1.278
H -2.604 1.031 -2.065
H -0.358 0.847 -3.170
H -0.604 -0.903 -3.026
H 1.208 0.649 -1.264
H 2.182 -3.085 -1.340
H 1.339 -2.268 -2.654
H 2.607 -1.411 -1.754
H 2.390 -0.433 0.660
H 1.077 -0.803 1.788
H 2.130 -2.096 1.232

Vibrational wavenumbers, cm⁻¹: 48, 58, 70, 102, 112, 147, 170, 190, 203, 218, 241, 272, 304, 340, 366, 452, 493, 576, 654, 681, 704, 726, 785, 824, 835, 838, 877, 889, 926, 947, 955, 963, 974, 996, 1042, 1071, 1095, 1164, 1182, 1195, 1213, 1237, 1264, 1269, 1284, 1300, 1316, 1331, 1346, 1394, 1417, 1455, 1463, 1468, 1474, 1476, 1481, 1485, 1486, 1504, 1769, 3013, 3024, 3029, 3042, 3047, 3050, 3057, 3062, 3071, 3108, 3111, 3112, 3114, 3124, 3130, 3132, 3162
Zero-point energy: 152.3 kcal/mol
Entropy at 298.15 K (vibrations below 60 cm^-1 counted as 60): 486.0 J/(mol K)
Rotational constants (GHz): 1.306, 0.715, 0.538

C=CC[C@H]1CC[C@@H](C(N)=O)CC1, C10H17NO

29
C=CC[C@H]1CC[C@@H](C(N)=O)CC1
C 3.621 0.834 1.623
C 2.358 0.949 2.030
C 1.316 -0.115 1.893
C 0.113 0.317 1.053
C 0.507 0.597 -0.395
C -0.701 1.019 -1.223
C -1.798 -0.053 -1.202
C -1.400 -1.320 -1.953
N -0.917 -1.125 -3.214
O -1.502 -2.437 -1.483
C -2.190 -0.371 0.240
C -0.985 -0.741 1.101
H 3.977 -0.076 1.157
H 4.332 1.638 1.750
H 2.038 1.878 2.492
H 1.760 -1.011 1.449
H 0.957 -0.397 2.887
H -0.285 1.248 1.479
H 1.277 1.368 -0.434
H 0.946 -0.311 -0.823
H -0.396 1.258 -2.243
H -1.120 1.938 -0.803
H -2.675 0.336 -1.729
H -0.977 -0.232 -3.662
H -0.776 -1.940 -3.782
H -2.916 -1.183 0.250
H -2.676 0.515 0.658
H -1.307 -0.891 2.134
H -0.579 -1.693 0.751

Vibrational wavenumbers, cm⁻¹: 34, 48, 72, 97, 150, 188, 225, 233, 303, 329, 352, 392, 409, 438, 457, 486, 545, 550, 638, 660, 707, 798, 810, 840, 886, 920, 932, 933, 947, 967, 994, 1021, 1059, 1063, 1084, 1097, 1110, 1119, 1161, 1183, 1205, 1231, 1271, 1285, 1304, 1306, 1325, 1332, 1348, 1360, 1376, 1389, 1393, 1406, 1420, 1458, 1480, 1486, 1493, 1499, 1507, 1626, 1694, 1758, 2980, 3011, 3015, 3016, 3028, 3035, 3036, 3062, 3074, 3079, 3084, 3104, 3132, 3144, 3233, 3607, 3745
Zero-point energy: 162.4 kcal/mol
Entropy at 298.15 K (vibrations below 60 cm^-1 counted as 60): 461.1 J/(mol K)
Rotational constants (GHz): 1.694, 0.510, 0.476

CC(=O)CC(=O)CCC(=O)Cc1ccccc1, C14H16O3

33
CC(=O)CC(=O)CCC(=O)Cc1ccccc1
C -5.013 1.380 0.462
C -4.229 1.348 -0.818
O -4.475 0.592 -1.730
C -3.038 2.296 -0.896
C -1.842 1.537 -0.347
O -1.637 1.474 0.846
C -0.984 0.820 -1.356
C 0.118 0.025 -0.687
C 1.100 0.941 0.019
O 1.330 2.055 -0.395
C 1.803 0.379 1.238
C 2.549 -0.886 0.899
C 3.678 -0.823 0.080
C 4.361 -1.980 -0.274
C 3.922 -3.218 0.186
C 2.799 -3.291 1.002
C 2.117 -2.130 1.355
H -4.328 1.315 1.308
H -5.529 2.338 0.539
H -5.734 0.569 0.483
H -3.200 3.176 -0.278
H -2.880 2.568 -1.937
H -0.564 1.573 -2.025
H -1.640 0.191 -1.963
H -0.289 -0.693 0.023
H 0.682 -0.545 -1.429
H 1.039 0.174 1.991
H 2.474 1.147 1.617
H 4.021 0.139 -0.278
H 5.236 -1.916 -0.905
H 4.453 -4.119 -0.088
H 2.454 -4.248 1.365
H 1.245 -2.190 1.993

Vibrational wavenumbers, cm⁻¹: 13, 21, 32, 39, 42, 56, 73, 89, 141, 172, 203, 241, 266, 311, 341, 381, 411, 437, 455, 475, 490, 504, 556, 594, 628, 645, 676, 713, 746, 772, 795, 812, 831, 862, 897, 920, 932, 954, 989, 990, 1007, 1008, 1019, 1038, 1050, 1061, 1097, 1109, 1135, 1173, 1185, 1200, 1209, 1211, 1223, 1244, 1273, 1283, 1308, 1332, 1363, 1386, 1398, 1407, 1444, 1459, 1471, 1475, 1482, 1484, 1488, 1533, 1632, 1653, 1754, 1770, 1780, 3041, 3045, 3053, 3055, 3083, 3090, 3107, 3112, 3120, 3156, 3167, 3171, 3172, 3187, 3196, 3208
Zero-point energy: 169.6 kcal/mol
Entropy at 298.15 K (vibrations below 60 cm^-1 counted as 60): 563.8 J/(mol K)
Rotational constants (GHz): 1.098, 0.186, 0.177

NC[C@@H](Cc1ccco1)c1cccs1, C11H13NOS

27
NC[C@@H](Cc1ccco1)c1cccs1
N -2.788 1.522 -1.259
C -1.722 0.721 -1.847
C -0.941 -0.002 -0.753
C 0.078 -0.969 -1.378
C 0.853 -1.721 -0.362
C 2.149 -1.687 0.039
C 2.266 -2.625 1.116
C 1.032 -3.152 1.287
O 0.153 -2.614 0.396
C -0.285 0.965 0.186
C -0.509 1.124 1.524
C 0.298 2.136 2.115
C 1.126 2.733 1.210
S 0.927 2.069 -0.358
H -3.303 2.008 -1.980
H -2.391 2.229 -0.652
H -1.013 1.304 -2.453
H -2.176 -0.022 -2.504
H -1.653 -0.580 -0.161
H -0.453 -1.665 -2.030
H 0.783 -0.412 -1.998
H 2.918 -1.061 -0.377
H 3.147 -2.870 1.682
H 0.628 -3.888 1.957
H -1.230 0.526 2.064
H 0.266 2.406 3.159
H 1.838 3.524 1.375

Vibrational wavenumbers, cm⁻¹: 23, 33, 45, 70, 100, 149, 178, 197, 261, 277, 336, 343, 426, 473, 551, 570, 610, 618, 651, 669, 706, 736, 747, 758, 814, 839, 860, 865, 874, 898, 903, 915, 945, 960, 1026, 1050, 1052, 1062, 1096, 1106, 1130, 1145, 1177, 1190, 1227, 1243, 1254, 1268, 1296, 1330, 1358, 1364, 1408, 1425, 1430, 1475, 1487, 1516, 1552, 1582, 1647, 1655, 2962, 3038, 3060, 3069, 3092, 3209, 3224, 3254, 3256, 3267, 3292, 3498, 3588
Zero-point energy: 138.3 kcal/mol
Entropy at 298.15 K (vibrations below 60 cm^-1 counted as 60): 482.8 J/(mol K)
Rotational constants (GHz): 0.866, 0.492, 0.386

CC(=O)COc1cn[nH]c1, C6H8N2O2

18
CC(=O)COc1cn[nH]c1
C 1.934 1.159 0.411
C 0.836 1.638 -0.494
O 1.031 2.064 -1.610
C -0.583 1.617 0.063
O -0.805 0.580 0.995
C -0.845 -0.655 0.430
C -1.041 -1.849 1.149
N -1.031 -2.900 0.334
N -0.829 -2.386 -0.883
C -0.708 -1.032 -0.890
H 1.814 0.092 0.596
H 2.896 1.352 -0.054
H 1.868 1.658 1.377
H -0.743 2.550 0.603
H -1.289 1.568 -0.769
H -1.190 -1.975 2.206
H -0.782 -3.003 -1.671
H -0.534 -0.476 -1.793

Vibrational wavenumbers, cm⁻¹: 52, 57, 84, 129, 223, 256, 342, 404, 450, 477, 516, 601, 640, 670, 696, 765, 785, 852, 896, 939, 1005, 1016, 1065, 1107, 1116, 1160, 1246, 1260, 1286, 1334, 1376, 1399, 1404, 1436, 1468, 1477, 1486, 1515, 1629, 1778, 3047, 3050, 3111, 3122, 3169, 3268, 3273, 3694
Zero-point energy: 88.8 kcal/mol
Entropy at 298.15 K (vibrations below 60 cm^-1 counted as 60): 405.3 J/(mol K)
Rotational constants (GHz): 2.827, 0.859, 0.794

O=C[C@@H](/C=C/c1ccc(Cl)cc1)c1ccncc1, C15H12ClNO

30
O=C[C@@H](/C=C/c1ccc(Cl)cc1)c1ccncc1
O -3.105 -1.993 0.160
C -3.000 -1.067 0.924
C -1.684 -0.394 1.286
C -0.528 -1.018 0.559
C 0.491 -0.342 0.022
C 1.632 -0.946 -0.676
C 2.804 -0.203 -0.834
C 3.919 -0.737 -1.466
C 3.856 -2.032 -1.960
Cl 5.235 -2.712 -2.754
C 2.697 -2.789 -1.836
C 1.593 -2.243 -1.200
C -1.820 1.094 1.086
C -1.526 2.001 2.097
C -1.658 3.363 1.845
N -2.062 3.865 0.677
C -2.348 2.986 -0.289
C -2.243 1.610 -0.137
H -3.885 -0.642 1.429
H -1.570 -0.574 2.364
H -0.560 -2.099 0.500
H 0.515 0.739 0.109
H 2.847 0.807 -0.447
H 4.826 -0.161 -1.578
H 2.663 -3.788 -2.243
H 0.687 -2.827 -1.127
H -1.192 1.658 3.067
H -1.430 4.084 2.618
H -2.676 3.406 -1.231
H -2.477 0.952 -0.964

Vibrational wavenumbers, cm⁻¹: 22, 29, 35, 52, 63, 68, 125, 158, 187, 216, 233, 291, 331, 346, 372, 383, 414, 425, 483, 506, 563, 606, 642, 670, 694, 709, 731, 763, 786, 823, 831, 840, 853, 871, 888, 955, 966, 982, 983, 996, 1006, 1008, 1023, 1033, 1084, 1093, 1107, 1121, 1124, 1199, 1208, 1229, 1242, 1257, 1274, 1297, 1311, 1326, 1342, 1353, 1374, 1417, 1436, 1446, 1531, 1532, 1610, 1614, 1644, 1646, 1705, 1778, 2937, 2990, 3152, 3172, 3175, 3176, 3181, 3190, 3192, 3193, 3213, 3214
Zero-point energy: 144.5 kcal/mol
Entropy at 298.15 K (vibrations below 60 cm^-1 counted as 60): 542.9 J/(mol K)
Rotational constants (GHz): 0.762, 0.152, 0.134